# Electron affinities of radicals (calculated, gas phase, 298.15 K, from a machine-learned potential, ±0.02 eV)

radical: anion | electron affinity (eV)
- CN(C)c1cccc(CC[NH])c1: CN(C)c1cccc(CC[NH-])c1 | 0.964
- BrC1=CC=C(c2ccccc2)[N]1: Brc1ccc(-c2ccccc2)[n-]1 | 2.590
- COc1cccc([O])n1: COc1cccc([O-])n1 | 2.576
- O=C([N]CC(F)(F)F)OCC1CC1: O=C([N-]CC(F)(F)F)OCC1CC1 | 3.222
- C[CH]C(=O)C(=O)CCCO: C[CH-]C(=O)C(=O)CCCO | 2.412
- CCC(=O)C(=O)[CH]CCO: CCC(=O)C(=O)[CH-]CCO | 2.759
- C=CC[N]S(=O)(=O)c1cccc(C(=O)OC)c1: C=CC[N-]S(=O)(=O)c1cccc(C(=O)OC)c1 | 3.359
- [CH2]C(=O)NCC(=O)c1cccc(C(=O)O)c1: [CH2-]C(=O)NCC(=O)c1cccc(C(=O)O)c1 | 2.034
- CC(=O)[N]CC(=O)c1cccc(C(=O)O)c1: CC(=O)[N-]CC(=O)c1cccc(C(=O)O)c1 | 3.389
- CC(=O)N[CH]C(=O)c1cccc(C(=O)O)c1: CC(=O)N[CH-]C(=O)c1cccc(C(=O)O)c1 | 2.238
- CC(=O)NCC(=O)c1cccc(C([O])=O)c1: CC(=O)NCC(=O)c1cccc(C(=O)[O-])c1 | 4.005
- [O]CCCOCCCO: [O-]CCCOCCCO | 2.686
- [NH]Nc1nccnn1: [NH-]Nc1nccnn1 | 1.201
- N[N]c1nccnn1: N[N-]c1nccnn1 | 1.856
- [NH]c1cc(C(=O)Nc2ccccn2)ccn1: [NH-]c1cc(C(=O)Nc2ccccn2)ccn1 | 2.449
- Nc1cc(C(=O)[N]c2ccccn2)ccn1: Nc1cc(C(=O)[N-]c2ccccn2)ccn1 | 3.301
- O=C[CH]C=CCCc1ccccc1: O=C[CH-]C=CCCc1ccccc1 | 1.917
- CC(C)(C)C[N]CC#N: CC(C)(C)C[N-]CC#N | 1.656
- CC(C)(C)CN[CH]C#N: CC(C)(C)CN[CH-]C#N | 0.991